Heats of reaction, calculated (gas phase, 298.15 K, ±0.02 eV)

reaction	type	reaction enthalpy (eV)	ΔG (eV)	log10 K
O=C(CCCl)OO ⇌ C=CC(=O)OO + hydrogen chloride, Cl	loss of hydrogen chloride	0.584	0.134	-2.3
O=C(CCCl)OO + chlorine, ClCl ⇌ O=C(CC(Cl)Cl)OO + hydrogen chloride, Cl	chlorination of a saturated carbon	-1.119	-1.094	18.5
O=C(CCCl)OO + methane, C ⇌ peracetic acid, CC(=O)OO + chloroethane, CCCl	exchange of groups with methane	0.024	-0.089	1.5
O=C(CCCl)OO + dimethyl sulfide, CSC ⇌ O=C(O)CCCl + dimethyl sulfoxide, CS(C)=O	oxidation of dimethyl sulfide by the hydroperoxide	-2.095	-2.111	35.7
O=C(CCCl)OO + methane, C ⇌ CCCCl + performic acid, O=COO	exchange of groups with methane	0.386	0.302	-5.1
O=C(CCCl)OO + chlorine, ClCl ⇌ O=C(OO)C(Cl)CCl + hydrogen chloride, Cl	chlorination of a saturated carbon	-1.055	-1.030	17.4
O=C(CCCl)OO + hydrogen, [H][H] ⇌ O=C(O)CCCl + water, O	reduction of the hydroperoxide with hydrogen	-3.417	-3.546	59.9
O=C(CCCl)OO + water, O ⇌ O=C(CCO)OO + hydrogen chloride, Cl	exchange of chlorine for hydroxyl	0.156	0.192	-3.2
O=C(CCF)OO + methane, C ⇌ peracetic acid, CC(=O)OO + CCF	exchange of groups with methane	0.017	-0.090	1.5
O=C(CCF)OO + hydrogen, [H][H] ⇌ O=C(O)CCF + water, O	reduction of the hydroperoxide with hydrogen	-3.408	-3.531	59.7
O=C(CCF)OO + chlorine, ClCl ⇌ O=C(CC(F)Cl)OO + hydrogen chloride, Cl	chlorination of a saturated carbon	-1.284	-1.259	21.3
O=C(CCF)OO + chlorine, ClCl ⇌ O=C(OO)C(Cl)CF + hydrogen chloride, Cl	chlorination of a saturated carbon	-1.020	-0.995	16.8
O=C(CCF)OO + methane, C ⇌ CCC(=O)OO + fluoromethane, CF	exchange of groups with methane	0.188	0.130	-2.2
O=C(CCF)OO + dimethyl sulfide, CSC ⇌ O=C(O)CCF + dimethyl sulfoxide, CS(C)=O	oxidation of dimethyl sulfide by the hydroperoxide	-2.085	-2.097	35.4
O=C(CCc1ccccc1)OO + nitric acid, O[N+](=O)[O-] ⇌ O=C(CCc1cccc([N+](=O)[O-])c1)OO + water, O	nitration of the aromatic ring with nitric acid	-1.303	-1.233	20.8
O=C(CCc1ccccc1)OO + chlorine, ClCl ⇌ O=C(CC(Cl)c1ccccc1)OO + hydrogen chloride, Cl	chlorination of a saturated carbon	-1.226	-1.202	20.3
O=C(CCc1ccccc1)OO + dimethyl sulfide, CSC ⇌ O=C(O)CCc1ccccc1 + dimethyl sulfoxide, CS(C)=O	oxidation of dimethyl sulfide by the hydroperoxide	-2.058	-2.062	34.9
O=C(CCc1ccccc1)OO + chlorine, ClCl ⇌ O=C(CCc1ccccc1Cl)OO + hydrogen chloride, Cl	chlorination of the aromatic ring	-1.312	-1.276	21.6
O=C(CCc1ccccc1)OO + nitric acid, O[N+](=O)[O-] ⇌ O=C(CCc1ccc([N+](=O)[O-])cc1)OO + water, O	nitration of the aromatic ring with nitric acid	-1.317	-1.252	21.2
O=C(CCc1ccccc1)OO + methane, C ⇌ CCC(=O)OO + toluene, Cc1ccccc1	exchange of groups with methane	0.131	-0.018	0.3
O=C(CCc1ccccc1)OO + chlorine, ClCl ⇌ O=C(CCc1ccc(Cl)cc1)OO + hydrogen chloride, Cl	chlorination of the aromatic ring	-1.270	-1.246	21.1
O=C(CCc1ccccc1)OO + hydrogen, [H][H] ⇌ O=C(O)CCc1ccccc1 + water, O	reduction of the hydroperoxide with hydrogen	-3.380	-3.496	59.1
O=C(CF)OO + chlorine, ClCl ⇌ O=C(OO)C(F)Cl + hydrogen chloride, Cl	chlorination of a saturated carbon	-1.112	-1.084	18.3
O=C(CF)OO + hydrogen, [H][H] ⇌ O=C(O)CF + water, O	reduction of the hydroperoxide with hydrogen	-3.465	-3.568	60.3
O=C(CF)OO + methane, C ⇌ CCF + performic acid, O=COO	exchange of groups with methane	0.114	0.045	-0.8
O=C(CF)OO + methane, C ⇌ peracetic acid, CC(=O)OO + fluoromethane, CF	exchange of groups with methane	-0.090	-0.154	2.6
O=C(CF)OO + dimethyl sulfide, CSC ⇌ O=C(O)CF + dimethyl sulfoxide, CS(C)=O	oxidation of dimethyl sulfide by the hydroperoxide	-2.142	-2.133	36.1